**Electron affinities of radicals (calculated, isolated molecules, 298.15 K, ±0.6 kcal/mol)**

{"radical": "CS(=O)(=O)[C]1CCCCC1CO", "anion": "CS(=O)(=O)[C-]1CCCCC1CO", "electron_affinity_kcal_per_mol": 48.8}
{"radical": "C#CCNC(=O)c1cccc(OC([CH2])=O)c1", "anion": "C#CCNC(=O)c1cccc(OC([CH2-])=O)c1", "electron_affinity_kcal_per_mol": 56.6}
{"radical": "[CH2]S(=O)(=O)C1CCCCC1CO", "anion": "[CH2-]S(=O)(=O)C1CCCCC1CO", "electron_affinity_kcal_per_mol": 58.8}
{"radical": "CS(=O)(=O)C1CCCCC1C[O]", "anion": "CS(=O)(=O)C1CCCCC1C[O-]", "electron_affinity_kcal_per_mol": 60.6}
{"radical": "C#CC[N]C(=O)c1cccc(OC(C)=O)c1", "anion": "C#CC[N-]C(=O)c1cccc(OC(C)=O)c1", "electron_affinity_kcal_per_mol": 76.9}
{"radical": "[C]#CCNC(=O)c1cccc(OC(C)=O)c1", "anion": "[C-]#CCNC(=O)c1cccc(OC(C)=O)c1", "electron_affinity_kcal_per_mol": 79.2}